Calculated geometry (gas phase, Å, at the energy minimum)

35
C10H18FN3O3
H 0.86 2.25 -2.11
O -3.24 -1.46 3.65
N 1.91 0.92 2.45
H -1.04 1.40 -3.38
C 0.79 -1.13 2.03
H 2.62 0.20 -2.11
C -0.53 0.71 -2.71
H 1.36 1.32 -3.51
N -0.06 -1.98 2.48
C -0.66 -0.01 -0.22
H 2.06 1.86 2.12
H -1.41 -0.14 0.56
C -0.52 -0.67 -3.36
C 0.51 0.76 0.41
C -1.31 0.71 -1.40
H -0.01 -0.63 -4.33
H 2.51 -0.07 0.12
H -2.29 0.25 -1.58
C -2.17 -2.19 3.31
H -0.22 0.69 2.41
H 0.25 1.83 0.41
F 2.49 1.91 -0.15
H -1.54 -1.02 -3.54
H 1.73 -1.59 1.75
C 0.68 0.36 1.89
C 1.84 0.65 -0.34
C 0.89 1.24 -2.53
O -1.26 -1.32 2.85
O -2.08 -3.38 3.41
H -0.33 -1.01 -0.50
N 1.72 0.35 -1.71
H -0.00 -1.40 -2.74
H 1.86 0.93 3.46
H -3.90 -2.08 3.97
H -1.51 1.74 -1.10

Structure: C[C@H]1CC[C@@H]([C@H](N)/C=N\OC(=O)O)[C@H](F)NC1

44
C15H27NO
H -0.76 -1.26 1.81
C -2.74 -0.68 -3.31
H -1.62 1.56 2.58
C -0.29 0.61 3.97
O 1.22 -1.83 0.27
C -0.89 -0.20 1.58
C 2.79 0.98 2.29
H 0.07 -2.27 -4.23
H -1.13 -2.61 -2.99
H 2.78 2.10 4.28
C -0.61 0.67 -3.47
H -3.24 -1.60 -3.61
H 1.86 -0.06 -0.56
H -2.26 0.06 3.22
H 2.84 1.93 1.76
H 0.71 2.17 2.92
H -1.39 -0.66 -4.94
N 0.52 -1.52 -2.35
C 2.41 1.21 3.78
C -1.35 0.54 2.85
H -1.28 1.17 -1.46
C 0.44 0.31 0.99
C -1.32 -0.63 -3.85
H -0.09 -0.39 4.36
C 0.94 1.17 3.32
H -1.69 -0.13 0.84
C -0.04 -0.60 -1.35
H -2.75 -0.64 -2.22
H 1.32 -1.07 -2.78
C 0.93 -0.52 -0.19
H 1.51 -0.72 2.50
H 0.31 1.34 0.64
H 3.68 0.38 2.06
H 0.42 1.48 -1.75
C -0.47 -1.83 -3.38
C 1.41 0.31 2.15
H -0.95 -1.09 -0.99
H 2.66 0.33 4.38
C -0.39 0.77 -1.95
H -1.17 1.53 -3.82
H -3.33 0.16 -3.67
H 1.23 -2.38 -0.53
H -0.67 1.22 4.80
H 0.36 0.70 -3.97

Structure: C[C@H]1CC[C@H]([C@H](O)[C@H]2CCC[C@H]3CC[C@@H]32)NC1

44
C15H27NO
H -2.08 1.17 0.11
H -3.79 -3.34 1.70
H 0.82 -3.72 -1.34
C 2.32 2.45 -0.61
C 0.21 1.23 -0.05
H 0.64 -0.64 1.65
H 2.20 0.43 0.13
H -0.45 -4.61 0.60
H -2.36 -4.08 2.47
O -1.91 0.30 0.50
C -1.80 -2.95 0.68
H -0.32 -2.77 2.18
H -0.72 -0.45 -1.00
C 0.01 -1.14 0.91
H 1.59 5.52 -2.07
H 0.07 3.92 0.06
C -0.62 -0.06 0.02
H -1.51 -4.52 -0.81
H -0.53 4.13 -1.58
C -0.94 -3.92 -0.09
C -0.96 -2.08 1.61
H 1.50 3.06 -2.48
C 0.08 3.49 -0.95
C 1.52 3.44 -1.45
H 2.17 5.23 -0.43
H 2.41 2.85 0.41
H -2.08 -1.82 3.56
H 0.22 1.65 0.96
C 0.11 -3.08 -0.83
H -0.62 1.79 -1.82
H 1.50 -2.68 0.77
H -2.34 -2.29 -0.01
H -2.83 -1.05 2.14
C 0.89 -2.10 0.07
H -0.40 -2.51 -1.62
C -2.72 -3.23 1.89
H 3.18 4.79 -1.81
C 2.15 4.82 -1.45
H 1.64 0.61 -1.53
C 1.64 1.08 -0.54
H 3.33 2.35 -1.00
H 1.59 -1.55 -0.55
N -0.56 2.18 -0.88
C -2.22 -1.88 2.49

Structure: C[C@H]1CC[C@H]([C@H](O)[C@@H]2CCC[C@H]3CC[C@@H]32)NC1